Molecules relaxed and distorted: calculated positions (bohr); atoms in the order of the SMILES, hydrogens last

O=[N+]([O-])OC[SiH3]

0.0111 hartree higher:
atom,x (bohr),y (bohr),z (bohr)
O1,4.408,0.278,2.194
N2,2.861,1.937,2.358
O3,2.956,3.915,3.447
O4,0.533,1.570,1.085
C5,0.393,-0.797,-0.229
Si6,-2.625,-0.882,-1.974
H7,1.896,-0.921,-1.631
H8,0.622,-2.359,1.094
H9,-2.988,-3.291,-3.141
H10,-4.808,-0.719,0.164
H11,-3.049,1.255,-3.562

Relaxed:
atom,x (bohr),y (bohr),z (bohr)
O1,4.408,0.278,2.194
N2,2.861,1.937,2.358
O3,2.956,3.915,3.447
O4,0.533,1.570,1.085
C5,0.393,-0.797,-0.229
Si6,-2.823,-0.867,-1.778
H7,1.896,-0.921,-1.631
H8,0.622,-2.359,1.094
H9,-2.988,-3.291,-3.141
H10,-4.808,-0.719,0.164
H11,-3.049,1.255,-3.562

COC(=O)[C@@H](Br)CCP(C)C

0.1703 hartree higher:
atom,x (bohr),y (bohr),z (bohr)
C1,-6.862,-0.592,-3.595
O2,-4.410,-1.887,-2.721
C3,-2.409,-0.706,-3.241
O4,-2.278,1.346,-4.210
C5,-0.265,-2.287,-2.559
Br6,0.594,-4.718,-4.863
C7,1.895,-0.331,-2.062
C8,1.698,1.426,0.127
P9,1.331,-0.145,3.133
C10,4.690,-0.833,3.807
C11,1.298,2.957,5.306
H12,-8.396,-2.309,-2.765
H13,-7.111,1.064,-2.706
H14,-6.847,-0.534,-5.280
H15,-0.735,-3.263,-0.702
H16,3.824,-1.800,-1.667
H17,2.443,0.749,-3.851
H18,3.209,3.116,0.128
H19,0.123,2.618,-0.347
H20,5.144,-2.410,2.569
H21,5.862,1.119,3.546
H22,4.783,-1.602,5.900
H23,-0.712,3.612,4.757
H24,1.038,2.340,7.108
H25,2.403,4.297,4.841

Relaxed:
atom,x (bohr),y (bohr),z (bohr)
C1,-6.882,-0.870,-3.565
O2,-4.585,-2.019,-2.704
C3,-2.493,-0.746,-3.310
O4,-2.473,1.252,-4.398
C5,-0.153,-2.141,-2.445
Br6,0.603,-4.602,-5.094
C7,2.089,-0.401,-2.060
C8,1.675,1.454,0.121
P9,1.303,-0.078,3.236
C10,4.618,-0.879,3.877
C11,1.038,2.786,5.170
H12,-8.382,-2.117,-2.942
H13,-7.093,0.998,-2.738
H14,-6.865,-0.707,-5.611
H15,-0.590,-3.261,-0.784
H16,3.757,-1.561,-1.713
H17,2.411,0.640,-3.807
H18,3.263,2.772,0.201
H19,-0.021,2.576,-0.236
H20,5.221,-2.434,2.668
H21,5.865,0.736,3.568
H22,4.801,-1.501,5.829
H23,-0.775,3.695,4.813
H24,1.113,2.282,7.164
H25,2.552,4.126,4.762